**Heats of reaction, calculated (isolated molecules, 298.15 K, machine-learned potential, ±0.6 kcal/mol)**

| reaction | type | ΔH (kcal/mol) | Gibbs energy of reaction (kcal/mol) |
| --- | --- | --- | --- |
| C=CC=CC(=O)CF + Br = CC(Br)C=CC(=O)CF | addition of hydrogen bromide to the C=C bond | -13.9 | -3.3 |
| C=CC=CC(=O)CF + [H][H] = C=CC=CC(O)CF | hydrogenation of the C=O bond | -15.3 | -6.0 |
| C=CC=CC(=O)CF + BrBr = C=CC(Br)C(Br)C(=O)CF | addition of bromine to the C=C bond | -19.9 | -8.2 |
| C=CC=CC(=O)CF + CN = C=CC=CC(CF)=NC + O | imine formation with methylamine | -1.5 | 0.1 |
| C=CC=CC(=O)CF + C#N = C=CC=CC(O)(C#N)CF | addition of hydrogen cyanide to the carbonyl group | -8.7 | 3.0 |
| C=CC=CC(=O)CF + C = C=CC=CC(C)=O + CF | exchange of groups with methane | 2.1 | 1.2 |
| C=CC=CC(=O)CF + C=CC=C = O=C(C=CC1CC=CCC1)CF | Diels-Alder reaction with 1,3-butadiene | -35.7 | -21.1 |
| C=CC=CC(=O)CF + NO = C=CC=CC(CF)=NO + O | oxime formation | -12.4 | -10.3 |